**Enthalpies of isomers, computed (isolated molecules, 298.15 K)**

C12H12ClFO (±3 kJ/mol):

isomer                           ΔH relative to the lowest isomer listed (kJ/mol)
C=C[C@@H](OC/C=C\Cl)c1ccc(F)cc1  25.7
C=C[C@@H](CCl)O/C=C\c1ccc(F)cc1  0.9
C=CO[C@@H](/C=C/CCl)c1ccc(F)cc1  8.5
C=C[C@@H](Cl)OC/C=C/c1ccc(F)cc1  0.0

C7H9N (±1.5 kJ/mol):

isomer                 ΔH relative to the lowest isomer listed (kJ/mol)
C=C(C)/C=C/CC#N        29.1
C=C[C@@H]1N[C@H]1C#CC  238.0
C=C(C)n1cccc1          0.0

C12H13FO2 (±1 kJ/mol):

isomer                              ΔH relative to the lowest isomer listed (kJ/mol)
CC(=O)O[C@@H]1CC[C@@H]1c1ccc(F)cc1  1.0
CC(=O)O[C@@H]1CC[C@H]1c1ccc(F)cc1   0.0